Bonds broken and formed, computed (isolated molecules, 298.15 K, bond dissociation enthalpies in kJ/mol, from a machine-learned potential, ±2 kJ/mol)

C#Cc1ccccc1-c1ccccc1 + S -> Sc1ccccc1-c1ccccc1 + C#C; broken C-C in C#Cc1ccccc1-c1ccccc1 579.6, S-H in S 380.5; formed C-S in Sc1ccccc1-c1ccccc1 362.9, C-H in C#C 557.2; ΔH 960.1 - 920.1 = 40.0 kJ/mol

CC(=O)COC(C)=S + ClCl -> CC(=S)OCCl + CC(=O)Cl; broken C-C in CC(=O)COC(C)=S 340.3, Cl-Cl in ClCl 242.0; formed C-Cl in CC(=S)OCCl 341.6, C-Cl in CC(=O)Cl 352.4; ΔH 582.3 - 694.0 = -111.7 kJ/mol

CC(C)c1ccc2c([N+](=O)[O-])c[nH]c2c1 + Cl -> CC(C)c1ccc2c([N+](=O)[O-])c(Cl)[nH]c2c1 + [H][H]; broken C-H in CC(C)c1ccc2c([N+](=O)[O-])c[nH]c2c1 510.0, Cl-H in Cl 431.1; formed C-Cl in CC(C)c1ccc2c([N+](=O)[O-])c(Cl)[nH]c2c1 421.7, H-H in [H][H] 435.4; ΔH 941.1 - 857.1 = 84.0 kJ/mol

OCC(Cl)c1ccc(S)cn1 + ClCl -> OCC(Cl)(Cl)c1ccc(S)cn1 + Cl; broken C-H in OCC(Cl)c1ccc(S)cn1 362.9, Cl-Cl in ClCl 242.0; formed C-Cl in OCC(Cl)(Cl)c1ccc(S)cn1 284.8, H-Cl in Cl 431.1; ΔH 604.9 - 715.9 = -111.0 kJ/mol